Enthalpies of homolysis (computed, isolated molecules, 298.15 K, ±0.6 kcal/mol)

**CN(C)c1cccc(C(=O)NCO)c1**

| bond | radicals formed | enthalpy of homolysis (kcal/mol) |
| --- | --- | --- |
| C-H | CN(C)c1c[c]cc(C(=O)NCO)c1 + hydrogen atom, [H] | 112.5 |
| C-H | CN(C)c1cc[c]c(C(=O)NCO)c1 + hydrogen atom, [H] | 112.4 |
| C-H | CN(C)c1[c]ccc(C(=O)NCO)c1 + hydrogen atom, [H] | 111.5 |
| C-H | CN(C)c1[c]c(C(=O)NCO)ccc1 + hydrogen atom, [H] | 110.7 |
| O-H | CN(C)c1cccc(C(=O)NC[O])c1 + hydrogen atom, [H] | 108.0 |
| N-H | CN(C)c1cccc(C(=O)[N]CO)c1 + hydrogen atom, [H] | 107.5 |
| C-C | CN(C)c1c[c]ccc1 + O=[C]NCO | 103.4 |
| C-N | CN(C)c1cccc([C]=O)c1 + [NH]CO | 97.7 |
| C-N | CN(C)c1cccc(C([NH])=O)c1 + [CH2]O | 97.0 |
| C-H | CN(C)c1cccc(C(=O)N[CH]O)c1 + hydrogen atom, [H] | 96.4 |
| C-N | C[N]C + O=C(NCO)c1c[c]ccc1 | 95.7 |
| C-O | [CH2]NC(=O)c1cccc(N(C)C)c1 + hydroxyl radical, [OH] | 92.8 |
| C-H | [CH2]N(C)c1cccc(C(=O)NCO)c1 + hydrogen atom, [H] | 90.7 |
| C-N | methyl radical, [CH3] + C[N]c1cccc(C(=O)NCO)c1 | 71.1 |

**CN(C)c1cccc(C(=O)NCS(C)(=O)=O)c1**

| bond | radicals formed | enthalpy of homolysis (kcal/mol) |
| --- | --- | --- |
| C-H | CN(C)c1c[c]cc(C(=O)NCS(C)(=O)=O)c1 + hydrogen atom, [H] | 112.7 |
| C-H | CN(C)c1cc[c]c(C(=O)NCS(C)(=O)=O)c1 + hydrogen atom, [H] | 112.2 |
| C-H | CN(C)c1[c]ccc(C(=O)NCS(C)(=O)=O)c1 + hydrogen atom, [H] | 111.6 |
| C-H | CN(C)c1[c]c(C(=O)NCS(C)(=O)=O)ccc1 + hydrogen atom, [H] | 110.2 |
| N-H | CN(C)c1cccc(C(=O)[N]CS(C)(=O)=O)c1 + hydrogen atom, [H] | 108.9 |
| C-H | [CH2]S(=O)(=O)CNC(=O)c1cccc(N(C)C)c1 + hydrogen atom, [H] | 104.2 |
| C-C | CN(C)c1c[c]ccc1 + CS(=O)(=O)CN[C]=O | 104.2 |
| C-N | CN(C)c1cccc(C([NH])=O)c1 + [CH2]S(C)(=O)=O | 98.6 |
| C-N | CN(C)c1cccc([C]=O)c1 + CS(=O)(=O)C[NH] | 98.3 |
| C-N | C[N]C + CS(=O)(=O)CNC(=O)c1c[c]ccc1 | 96.0 |
| C-H | CN(C)c1cccc(C(=O)N[CH]S(C)(=O)=O)c1 + hydrogen atom, [H] | 92.7 |
| C-H | [CH2]N(C)c1cccc(C(=O)NCS(C)(=O)=O)c1 + hydrogen atom, [H] | 90.3 |
| C-S | CN(C)c1cccc(C(=O)NC[S](=O)=O)c1 + methyl radical, [CH3] | 71.9 |
| C-N | methyl radical, [CH3] + C[N]c1cccc(C(=O)NCS(C)(=O)=O)c1 | 71.6 |
| C-S | [CH2]NC(=O)c1cccc(N(C)C)c1 + C[S](=O)=O | 66.2 |

**CNC(=O)c1cccc(Br)c1**

| bond | radicals formed | enthalpy of homolysis (kcal/mol) |
| --- | --- | --- |
| C-H | CNC(=O)c1cc[c]c(Br)c1 + hydrogen atom, [H] | 114.2 |
| C-H | CNC(=O)c1c[c]cc(Br)c1 + hydrogen atom, [H] | 112.9 |
| C-H | CNC(=O)c1[c]c(Br)ccc1 + hydrogen atom, [H] | 111.9 |
| C-H | CNC(=O)c1[c]ccc(Br)c1 + hydrogen atom, [H] | 111.5 |
| N-H | C[N]C(=O)c1cccc(Br)c1 + hydrogen atom, [H] | 106.0 |
| C-C | CN[C]=O + Brc1c[c]ccc1 | 100.8 |
| C-N | C[NH] + O=[C]c1cccc(Br)c1 | 96.6 |
| C-N | methyl radical, [CH3] + [NH]C(=O)c1cccc(Br)c1 | 93.6 |
| C-H | [CH2]NC(=O)c1cccc(Br)c1 + hydrogen atom, [H] | 93.5 |
| C-Br | CNC(=O)c1c[c]ccc1 + bromine atom, [Br] | 81.9 |

**CNC(=O)c1cccc(C#N)c1**

| bond | radicals formed | enthalpy of homolysis (kcal/mol) |
| --- | --- | --- |
| C-C | CNC(=O)c1c[c]ccc1 + [C]#N | 133.3 |
| C-H | CNC(=O)c1cc[c]c(C#N)c1 + hydrogen atom, [H] | 114.8 |
| C-H | CNC(=O)c1c[c]cc(C#N)c1 + hydrogen atom, [H] | 113.5 |
| C-H | CNC(=O)c1[c]c(C#N)ccc1 + hydrogen atom, [H] | 112.4 |
| C-H | CNC(=O)c1[c]ccc(C#N)c1 + hydrogen atom, [H] | 111.5 |
| N-H | C[N]C(=O)c1cccc(C#N)c1 + hydrogen atom, [H] | 106.1 |
| C-C | CN[C]=O + N#Cc1c[c]ccc1 | 101.2 |
| C-N | C[NH] + N#Cc1cccc([C]=O)c1 | 97.3 |
| C-N | methyl radical, [CH3] + N#Cc1cccc(C([NH])=O)c1 | 94.0 |
| C-H | [CH2]NC(=O)c1cccc(C#N)c1 + hydrogen atom, [H] | 93.6 |